## Calculated bond dissociation enthalpies of COC(=O)C1CCCC(S(C)(=O)=O)N1 (gas phase, 298.15 K, some bonds left out, machine-learned potential, ±0.6 kcal/mol)

| bond | radicals formed | bond dissociation enthalpy (kcal/mol) |
| --- | --- | --- |
| C-O | methyl radical ([CH3]) + CS(=O)(=O)C1CCCC(C([O])=O)N1 | 88.0 |
| C-O | methoxy radical (C[O]) + CS(=O)(=O)C1CCCC([C]=O)N1 | 100.3 |
| C-C | CO[C]=O + CS(=O)(=O)C1CCC[CH]N1 | 85.8 |
| C-S | COC(=O)C1CCC[CH]N1 + C[S](=O)=O | 65.9 |
| C-S | COC(=O)C1CCCC([S](=O)=O)N1 + methyl radical ([CH3]) | 65.2 |
| C-H | [CH2]OC(=O)C1CCCC(S(C)(=O)=O)N1 + hydrogen atom ([H]) | 99.8 |
| C-H | COC(=O)C1[CH]CCC(S(C)(=O)=O)N1 + hydrogen atom ([H]) | 100.1 |
| C-H | COC(=O)C1C[CH]CC(S(C)(=O)=O)N1 + hydrogen atom ([H]) | 99.2 |
| C-H | COC(=O)C1CCC[C](S(C)(=O)=O)N1 + hydrogen atom ([H]) | 88.2 |
| C-H | [CH2]S(=O)(=O)C1CCCC(C(=O)OC)N1 + hydrogen atom ([H]) | 104.4 |
| N-H | COC(=O)C1CCCC(S(C)(=O)=O)[N]1 + hydrogen atom ([H]) | 99.0 |